# Computed conformers (gas phase, atoms numbered as in the SMILES, hydrogens last, ±0.4 kJ/mol)

## COC[C@@H]1NC(=O)[C@@H]1c1ccc(F)cc1

{"conformer": "1", "shape": "C1-O2-C3-C4 178°; O2-C3-C4-N5 -67°; C6-C8-C9-C10 -175°", "energy_above_the_lowest_kj_per_mol": 0.00}
{"conformer": "2", "shape": "C1-O2-C3-C4 -169°; O2-C3-C4-N5 -176°; C6-C8-C9-C10 4°", "energy_above_the_lowest_kj_per_mol": 1.30}
{"conformer": "3", "shape": "C1-O2-C3-C4 159°; O2-C3-C4-N5 41°; C6-C8-C9-C10 -1°", "energy_above_the_lowest_kj_per_mol": 5.85}
{"conformer": "4", "shape": "C1-O2-C3-C4 -80°; O2-C3-C4-N5 -64°; C6-C8-C9-C10 -179°", "energy_above_the_lowest_kj_per_mol": 7.53}

## COc1ccc([C@@H]2C(=O)N[C@H]2Br)cc1

{"conformer": "1", "shape": "C1-O2-C3-C4 -1°; C5-C6-C7-C8 16°", "energy_above_the_lowest_kj_per_mol": 0.00}
{"conformer": "2", "shape": "C1-O2-C3-C4 0°; C5-C6-C7-C8 -19°", "energy_above_the_lowest_kj_per_mol": 0.05}
{"conformer": "3", "shape": "C1-O2-C3-C4 2°; C5-C6-C7-C8 -132°", "energy_above_the_lowest_kj_per_mol": 0.27}
{"conformer": "4", "shape": "C1-O2-C3-C4 0°; C5-C6-C7-C8 165°", "energy_above_the_lowest_kj_per_mol": 1.19}

## COc1ccc([C@@H]2C(=O)N[C@@H]2C(N)=O)cc1

{"conformer": "1", "shape": "C1-O2-C3-C4 -1°; C5-C6-C7-C8 -14°; N10-C11-C12-N13 -16°; C11-C12-N13-H25 -10°", "energy_above_the_lowest_kj_per_mol": 0.00}
{"conformer": "2", "shape": "C1-O2-C3-C4 0°; C5-C6-C7-C8 168°; N10-C11-C12-N13 -14°; C11-C12-N13-H25 -9°", "energy_above_the_lowest_kj_per_mol": 0.06}
{"conformer": "3", "shape": "C1-O2-C3-C4 -2°; C5-C6-C7-C8 27°; N10-C11-C12-N13 -176°; C11-C12-N13-H25 171°", "energy_above_the_lowest_kj_per_mol": 3.16}
{"conformer": "4", "shape": "C1-O2-C3-C4 2°; C5-C6-C7-C8 -151°; N10-C11-C12-N13 -174°; C11-C12-N13-H25 171°", "energy_above_the_lowest_kj_per_mol": 4.10}

## COc1ccc([C@@H]2C(=O)N[C@H]2C)cc1

{"conformer": "1", "shape": "C1-O2-C3-C4 -1°; C5-C6-C7-C8 8°", "energy_above_the_lowest_kj_per_mol": 0.00}
{"conformer": "2", "shape": "C1-O2-C3-C4 -1°; C5-C6-C7-C8 -28°", "energy_above_the_lowest_kj_per_mol": 0.02}
{"conformer": "3", "shape": "C1-O2-C3-C4 1°; C5-C6-C7-C8 -18°", "energy_above_the_lowest_kj_per_mol": 0.06}
{"conformer": "4", "shape": "C1-O2-C3-C4 -179°; C5-C6-C7-C8 42°", "energy_above_the_lowest_kj_per_mol": 0.31}
{"conformer": "5", "shape": "C1-O2-C3-C4 -180°; C5-C6-C7-C8 -29°", "energy_above_the_lowest_kj_per_mol": 1.36}

## COc1ccc([C@@H]2C(=O)N[C@@H]2C2CC2)cc1

{"conformer": "1", "shape": "C1-O2-C3-C4 0°; C5-C6-C7-C8 3°; N10-C11-C12-C13 162°", "energy_above_the_lowest_kj_per_mol": 0.00}
{"conformer": "2", "shape": "C1-O2-C3-C4 179°; C5-C6-C7-C8 175°; N10-C11-C12-C13 160°", "energy_above_the_lowest_kj_per_mol": 0.03}
{"conformer": "3", "shape": "C1-O2-C3-C4 -179°; C5-C6-C7-C8 4°; N10-C11-C12-C13 93°", "energy_above_the_lowest_kj_per_mol": 1.23}
{"conformer": "4", "shape": "C1-O2-C3-C4 0°; C5-C6-C7-C8 0°; N10-C11-C12-C13 41°", "energy_above_the_lowest_kj_per_mol": 3.05}
{"conformer": "5", "shape": "C1-O2-C3-C4 -179°; C5-C6-C7-C8 0°; N10-C11-C12-C13 41°", "energy_above_the_lowest_kj_per_mol": 4.25}

## COc1ccc([C@@H]2C(=O)N[C@@H]2C=O)cc1

{"conformer": "1", "shape": "C1-O2-C3-C4 -1°; C5-C6-C7-C8 19°; N10-C11-C12-O13 8°", "energy_above_the_lowest_kj_per_mol": 0.00}
{"conformer": "2", "shape": "C1-O2-C3-C4 -179°; C5-C6-C7-C8 30°; N10-C11-C12-O13 8°", "energy_above_the_lowest_kj_per_mol": 0.97}
{"conformer": "3", "shape": "C1-O2-C3-C4 0°; C5-C6-C7-C8 -157°; N10-C11-C12-O13 8°", "energy_above_the_lowest_kj_per_mol": 1.02}
{"conformer": "4", "shape": "C1-O2-C3-C4 1°; C5-C6-C7-C8 -2°; N10-C11-C12-O13 146°", "energy_above_the_lowest_kj_per_mol": 1.69}